Deprotonation enthalpies (calculated, gas phase, 298.15 K, from a machine-learned potential, ±0.5 kcal/mol)

CC(=O)c1cc(C(=O)O)[nH]n1

ion formed: atom | deprotonation enthalpy (kcal/mol)
- CC(=O)c1cc(C(=O)[O-])[nH]n1: O | 326.9
- CC(=O)c1cc(C(=O)O)[n-]n1: N | 332.6
- [CH2-]C(=O)c1cc(C(=O)O)[nH]n1: C | 361.3

CC(=O)c1cc(C(=O)O)n[nH]1

- CC(=O)c1cc(C(=O)O)n[n-]1: N | 324.5
- CC(=O)c1cc(C(=O)[O-])n[nH]1: O | 338.7
- [CH2-]C(=O)c1cc(C(=O)O)n[nH]1: C | 344.1

CC(=O)c1cc(C(C)C)n[nH]1

- [CH2-]C(=O)c1cc(C(C)C)n[nH]1: C | 355.5

CC(=O)c1cc(C(F)(F)F)n[nH]1

- CC(=O)c1cc(C(F)(F)F)n[n-]1: N | 329.4
- [CH2-]C(=O)c1cc(C(F)(F)F)n[nH]1: C | 346.5

CC(=O)c1cc(C(N)=O)n[nH]1

- CC(=O)c1cc(C(N)=O)n[n-]1: N | 332.1
- [CH2-]C(=O)c1cc(C(N)=O)n[nH]1: C | 349.6
- CC(=O)c1cc(C([NH-])=O)n[nH]1: N | 357.4

CC(=O)c1cc(C)[nH]n1

- [CH2-]C(=O)c1cc(C)[nH]n1: C | 369.7

CC(=O)c1cc(C2CC2)n[nH]1

- [CH2-]C(=O)c1cc(C2CC2)n[nH]1: C | 355.5

CC(=O)c1cc(C=O)[nH]n1

- CC(=O)c1cc(C=O)[n-]n1: N | 329.4
- [CH2-]C(=O)c1cc(C=O)[nH]n1: C | 359.6